**Geometry (calculated, isolated molecules, Å, at the energy minimum)**

**O=C(N[C@]1(Cc2ccccc2)C[C@H]2CCS[C@@H]2O1)c1ccncn1, C18H19N3O2S**

Rotational constants (GHz): 0.328, 0.137, 0.109

43
O=C(N[C@]1(Cc2ccccc2)C[C@H]2CCS[C@@H]2O1)c1ccncn1
H -0.697 5.891 -1.697
H 1.778 2.972 0.232
H -1.383 -5.155 4.732
H -0.287 0.250 -3.824
H 1.675 -0.638 -4.901
C -0.690 -1.611 1.805
H -2.214 -3.145 3.422
C 0.176 -0.661 -1.932
C 1.467 -1.045 -3.916
H 0.598 1.432 1.894
H 1.626 -2.121 -3.942
N 1.017 -3.196 2.534
H -1.254 0.813 -1.249
C 1.311 0.302 -1.699
H 1.225 -1.448 1.182
H 0.527 -1.639 -1.587
C -0.809 -0.123 -0.911
H 2.385 -4.578 3.205
N 0.548 -4.981 4.041
H 1.549 5.049 -1.086
C -1.190 -3.481 3.387
C 0.666 4.509 -0.775
C -0.260 -2.814 2.606
H -1.124 1.112 1.670
H -2.476 2.584 0.364
N 0.303 -1.044 1.102
O 1.467 0.340 -0.293
C 0.157 0.146 0.272
H -0.663 -1.476 -3.782
C -1.594 3.122 0.041
C -0.597 4.984 -1.118
C -1.728 4.289 -0.704
C 1.352 -4.263 3.258
O -1.853 -1.232 1.824
H 1.051 1.306 -2.049
C 0.796 3.343 -0.030
H -2.712 4.656 -0.959
C -0.333 2.631 0.381
H -1.597 -0.806 -0.608
C 0.036 -0.717 -3.434
S 2.674 -0.328 -2.706
C -0.724 -4.578 4.097
C -0.196 1.348 1.150

**O=C(N[C@]1(Cc2ccccc2)C[C@@H]2CCS[C@H]2O1)c1ccncn1, C18H19N3O2S**

Rotational constants (GHz): 0.376, 0.129, 0.109

43
O=C(N[C@]1(Cc2ccccc2)C[C@@H]2CCS[C@H]2O1)c1ccncn1
H -4.843 0.594 -1.917
C 3.140 3.838 1.215
C 0.341 -2.041 0.746
C -0.199 0.536 -1.558
H 6.072 1.647 0.429
C 4.445 4.272 1.389
C -1.011 -1.454 1.055
H -2.671 1.617 -1.341
C -2.704 0.617 -1.755
H -1.649 -1.717 0.206
H 2.279 4.451 1.430
N 5.501 3.502 1.113
C -0.676 0.023 0.950
C -1.373 -3.692 1.806
C -2.788 -1.937 -2.834
S 0.079 -3.825 0.663
N 1.568 0.719 0.115
C 2.980 2.547 0.737
C 5.226 2.280 0.658
N 4.018 1.756 0.455
H -2.530 -2.000 2.532
C -1.499 -2.223 2.259
H -2.259 -4.000 1.255
C 1.593 2.001 0.514
H -2.814 -2.933 -3.254
H 1.061 -1.823 1.543
H -0.865 -2.033 3.127
H 4.660 5.266 1.759
H 2.452 0.272 -0.083
O 0.604 2.696 0.701
C -3.973 -1.240 -2.617
C -1.511 -0.077 -1.960
H -0.189 0.395 1.850
C -3.928 0.041 -2.080
H -0.648 -1.909 -2.663
H -1.526 0.661 0.728
C -1.566 -1.359 -2.509
O 0.738 -1.359 -0.431
H -4.922 -1.690 -2.873
C 0.345 0.006 -0.230
H 0.565 0.336 -2.311
H -0.304 1.616 -1.455
H -1.220 -4.375 2.637

**O=C(N[C@]1(Cc2ccccc2)C[C@@H]2CCS[C@@H]2O1)c1ccncn1, C18H19N3O2S**

Rotational constants (GHz): 0.366, 0.140, 0.115

43
O=C(N[C@]1(Cc2ccccc2)C[C@@H]2CCS[C@@H]2O1)c1ccncn1
H -1.970 -3.280 1.877
C -1.939 2.033 2.076
C -0.035 1.742 0.451
C -1.598 1.884 4.459
H 0.717 0.139 -6.098
H 1.036 1.940 0.438
C 0.195 -0.816 0.700
H 4.162 0.272 -2.728
H -0.272 0.270 -2.302
S -2.246 -2.402 -0.988
H -0.205 -3.291 1.901
H 0.875 -0.497 1.484
C -0.236 1.702 4.245
O 2.510 0.340 -0.824
C -2.447 2.057 3.370
C 3.407 0.240 -3.497
C -1.079 -2.935 1.352
C 1.495 0.167 -5.348
N 2.751 0.146 -5.790
H -3.506 2.211 3.529
H -1.457 -4.494 -0.128
O -1.656 0.198 -0.376
H -1.993 1.901 5.465
C -0.575 1.836 1.849
H 1.331 1.545 2.786
C 1.663 0.312 -1.708
C 0.269 1.681 2.949
H 0.433 1.579 5.085
H 0.722 -1.537 0.077
N 1.095 0.220 -4.079
C -2.120 -1.007 0.197
H 4.724 0.168 -5.202
H -3.116 -0.799 0.579
C 3.700 0.183 -4.851
H -1.353 -0.950 2.209
N 0.340 0.323 -1.501
C 2.063 0.255 -3.160
H -0.528 2.464 -0.202
H -2.601 2.162 1.231
H -0.105 -3.433 -0.534
C -1.092 -3.471 -0.076
C -1.098 -1.417 1.257
C -0.261 0.360 -0.174

**O=C(N[C@]1(Cl)CCCCS1)[C@@H]1CC[C@H]2CCCc3[nH]nnc3C[C@@H]21, C17H25ClN4OS**

Rotational constants (GHz): 0.363, 0.119, 0.104

49
O=C(N[C@]1(Cl)CCCCS1)[C@@H]1CC[C@H]2CCCc3[nH]nnc3C[C@@H]21
Cl -0.681 1.732 -2.284
N 0.904 2.497 2.941
C 0.567 -0.626 1.599
N -0.461 2.453 4.554
C -2.209 0.776 3.982
C -2.389 -0.464 3.113
H -0.828 2.729 5.448
H -3.073 1.434 3.857
C 0.384 -2.963 1.912
C -0.067 1.579 2.638
H -2.194 0.477 5.034
C 0.052 0.799 1.370
H -2.500 -0.158 2.073
O -0.425 -1.438 -1.231
H 1.596 0.665 -6.143
H -1.675 -2.459 3.527
H 0.314 1.731 -6.710
C -0.470 -1.699 1.944
H 1.042 -0.959 -4.112
C 1.248 2.372 -4.897
C -1.252 -1.496 3.234
H -0.885 0.778 0.811
H 2.297 -3.165 0.855
H 2.022 0.513 -1.210
N 0.660 3.028 4.101
C 0.720 0.664 -2.813
H -1.179 -1.752 1.111
H -3.338 -0.923 3.391
H 0.876 -3.298 -0.175
C 0.747 1.272 -5.819
H -0.563 -1.210 4.036
C -0.296 0.392 -5.142
H -0.586 -0.898 -3.435
C 0.625 -0.926 -0.900
C 1.328 -1.256 0.404
C 1.294 -2.779 0.685
H -0.625 -0.382 -5.836
H 2.006 2.988 -5.379
H 2.348 -0.872 0.367
H 1.284 -0.587 2.428
H 0.436 3.020 -4.569
C -0.961 1.540 3.686
H -1.175 0.991 -4.898
H -0.214 -3.871 1.853
C 0.204 -0.298 -3.877
N 1.279 0.011 -1.669
H 0.763 1.356 0.758
S 2.068 1.699 -3.438
H 0.979 -3.016 2.828

**O=C(N[C@]1(F)C[C@H](S)CC[C@H]1C(F)(F)F)[C@H]1CCCOC1, C13H19F4NO2S**

Rotational constants (GHz): 0.392, 0.175, 0.137

40
O=C(N[C@]1(F)C[C@H](S)CC[C@H]1C(F)(F)F)[C@H]1CCCOC1
H 1.159 4.855 -1.259
H 0.810 -2.519 1.549
H -0.446 0.291 -4.427
H -2.305 0.164 2.795
H 1.740 2.714 -2.607
F 2.034 0.394 -1.416
H 1.046 2.430 -0.241
F 1.384 -1.819 -2.871
H -0.629 2.192 -0.748
N 0.472 -0.099 0.103
C -0.380 -1.677 4.672
C 0.678 0.565 -1.168
O -1.755 0.281 0.223
H 0.347 -0.894 4.928
C -0.755 -0.263 0.667
H -0.633 0.506 3.290
H -0.639 -2.215 5.580
H -0.491 -3.423 3.443
C -0.147 2.200 -3.476
S 0.271 4.560 -2.215
H 1.207 0.582 -3.910
C -0.828 -1.137 1.903
H 1.242 -1.096 2.506
H -1.592 -1.887 1.681
O -1.578 -1.077 4.213
H 1.224 -0.701 0.390
H 1.138 -3.040 4.000
C -1.356 -0.290 3.063
F -0.180 -2.269 -1.465
H -1.168 0.049 -2.060
H 0.061 2.721 -4.410
F -0.654 -1.982 -3.539
H -1.208 2.339 -3.251
C 0.122 -1.531 -2.544
C 0.684 2.795 -2.348
C 0.161 0.716 -3.630
C -0.115 -0.047 -2.332
C 0.210 -2.605 3.625
C 0.411 2.057 -1.046
C 0.458 -1.840 2.329

**O=C(N[C@]1(F)C[C@H](S)CC[C@H]1C(F)(F)F)[C@@H]1CCCOC1, C13H19F4NO2S**

Rotational constants (GHz): 0.395, 0.169, 0.127

40
O=C(N[C@]1(F)C[C@H](S)CC[C@H]1C(F)(F)F)[C@@H]1CCCOC1
H 1.482 0.125 2.309
O -1.253 -1.332 0.866
H 2.899 -2.353 1.246
H 0.034 1.107 -0.615
N 0.071 0.342 0.034
F 2.377 0.289 -2.534
H -5.729 0.484 0.119
H 4.066 0.322 2.108
C 2.883 -1.445 1.852
C 4.028 -0.538 1.432
C 1.542 -0.753 1.660
H -1.594 0.159 -2.405
C -2.315 0.433 -0.365
C -4.788 0.249 -1.794
C -3.607 0.178 0.403
H -2.613 -1.157 -1.788
H -3.542 0.603 1.405
H 4.647 0.622 -0.273
C -2.475 -0.068 -1.806
H 4.978 -1.063 1.529
H 2.456 1.527 0.480
H 3.880 -0.904 -0.688
C -1.137 -0.288 0.262
F 3.477 2.003 -1.843
H 0.721 -1.416 1.913
C 2.418 1.224 -1.592
H -4.943 -0.838 -1.806
H 3.010 -0.863 4.142
H -4.732 1.848 -0.379
O -3.565 0.554 -2.447
C -4.790 0.758 -0.364
H -5.570 0.717 -2.387
C 1.346 -0.280 0.221
C 2.499 0.659 -0.183
S 3.075 -2.061 3.547
H -3.725 -0.901 0.522
H -2.111 1.507 -0.407
F 1.425 -1.408 -0.601
C 3.842 -0.057 -0.002
F 1.334 2.012 -1.772